Conformers (computed, isolated molecules, atoms numbered as in the SMILES, hydrogens last, from a machine-learned potential, ±0.004 eV)

**C=CC[C@@H](/C=C\CC#N)OC=C**

| conformer | shape | energy above the lowest (eV) |
| --- | --- | --- |
| 1 | C1-C2-C3-C4 117°; C2-C3-C4-C5 -55°; C3-C4-C5-C6 -80°; C5-C6-C7-C8 96°; C3-C4-O10-C11 165° | 0.000 |
| 2 | C1-C2-C3-C4 -119°; C2-C3-C4-C5 173°; C3-C4-C5-C6 86°; C5-C6-C7-C8 111°; C3-C4-O10-C11 164° | 0.020 |
| 3 | C1-C2-C3-C4 113°; C2-C3-C4-C5 57°; C3-C4-C5-C6 85°; C5-C6-C7-C8 110°; C3-C4-O10-C11 164° | 0.032 |
| 4 | C1-C2-C3-C4 -107°; C2-C3-C4-C5 -60°; C3-C4-C5-C6 90°; C5-C6-C7-C8 -122°; C3-C4-O10-C11 78° | 0.034 |
| 5 | C1-C2-C3-C4 120°; C2-C3-C4-C5 172°; C3-C4-C5-C6 90°; C5-C6-C7-C8 114°; C3-C4-O10-C11 164° | 0.040 |

**C=CC[C@@H](/C=C/CC(C)=O)OC=C**

| conformer | shape | energy above the lowest (eV) |
| --- | --- | --- |
| 1 | C1-C2-C3-C4 -120°; C2-C3-C4-C5 177°; C3-C4-C5-C6 -108°; C5-C6-C7-C8 -125°; C6-C7-C8-C9 169° | 0.000 |
| 2 | C1-C2-C3-C4 118°; C2-C3-C4-C5 72°; C3-C4-C5-C6 -102°; C5-C6-C7-C8 -112°; C6-C7-C8-C9 -179° | 0.006 |
| 3 | C1-C2-C3-C4 115°; C2-C3-C4-C5 -67°; C3-C4-C5-C6 107°; C5-C6-C7-C8 104°; C6-C7-C8-C9 47° | 0.024 |
| 4 | C1-C2-C3-C4 1°; C2-C3-C4-C5 171°; C3-C4-C5-C6 -113°; C5-C6-C7-C8 112°; C6-C7-C8-C9 -78° | 0.025 |
| 5 | C1-C2-C3-C4 121°; C2-C3-C4-C5 66°; C3-C4-C5-C6 -111°; C5-C6-C7-C8 -117°; C6-C7-C8-C9 177° | 0.036 |

**C=CC[C@@H](/C=C\CC(C)=O)OC=C**

| conformer | shape | energy above the lowest (eV) |
| --- | --- | --- |
| 1 | C1-C2-C3-C4 111°; C2-C3-C4-C5 62°; C3-C4-C5-C6 -99°; C5-C6-C7-C8 111°; C6-C7-C8-C9 -169° | 0.000 |
| 2 | C1-C2-C3-C4 115°; C2-C3-C4-C5 -68°; C3-C4-C5-C6 94°; C5-C6-C7-C8 98°; C6-C7-C8-C9 35° | 0.024 |
| 3 | C1-C2-C3-C4 119°; C2-C3-C4-C5 -59°; C3-C4-C5-C6 -112°; C5-C6-C7-C8 -86°; C6-C7-C8-C9 -75° | 0.038 |
| 4 | C1-C2-C3-C4 -118°; C2-C3-C4-C5 64°; C3-C4-C5-C6 104°; C5-C6-C7-C8 117°; C6-C7-C8-C9 -164° | 0.043 |
| 5 | C1-C2-C3-C4 117°; C2-C3-C4-C5 174°; C3-C4-C5-C6 -110°; C5-C6-C7-C8 77°; C6-C7-C8-C9 80° | 0.044 |

**C=CC[C@@H](/C=C/CF)OC=C**

| conformer | shape | energy above the lowest (eV) |
| --- | --- | --- |
| 1 | C1-C2-C3-C4 121°; C2-C3-C4-C5 -59°; C3-C4-C5-C6 -104°; C5-C6-C7-F8 124°; C3-C4-O9-C10 163° | 0.000 |
| 2 | C1-C2-C3-C4 111°; C2-C3-C4-C5 67°; C3-C4-C5-C6 119°; C5-C6-C7-F8 1°; C3-C4-O9-C10 80° | 0.010 |
| 3 | C1-C2-C3-C4 -119°; C2-C3-C4-C5 173°; C3-C4-C5-C6 113°; C5-C6-C7-F8 -121°; C3-C4-O9-C10 161° | 0.021 |
| 4 | C1-C2-C3-C4 -119°; C2-C3-C4-C5 178°; C3-C4-C5-C6 -115°; C5-C6-C7-F8 124°; C3-C4-O9-C10 169° | 0.027 |
| 5 | C1-C2-C3-C4 -121°; C2-C3-C4-C5 -63°; C3-C4-C5-C6 121°; C5-C6-C7-F8 119°; C3-C4-O9-C10 78° | 0.034 |